Computed conformers of Clc1ccc([SiH2]CCc2ccccc2)cc1 (isolated molecules, atoms numbered as in the SMILES, hydrogens last, ±0.4 kJ/mol):

conformer: shape | relative energy (kJ/mol)
- 1: C4-C5-Si6-C7 -65°; C5-Si6-C7-C8 -80°; Si6-C7-C8-C9 54°; C7-C8-C9-C10 61° | 0.00
- 2: C4-C5-Si6-C7 -130°; C5-Si6-C7-C8 62°; Si6-C7-C8-C9 -70°; C7-C8-C9-C10 106° | 0.44
- 3: C4-C5-Si6-C7 -122°; C5-Si6-C7-C8 49°; Si6-C7-C8-C9 55°; C7-C8-C9-C10 66° | 2.84
- 4: C4-C5-Si6-C7 63°; C5-Si6-C7-C8 51°; Si6-C7-C8-C9 58°; C7-C8-C9-C10 65° | 2.94
- 5: C4-C5-Si6-C7 -75°; C5-Si6-C7-C8 -60°; Si6-C7-C8-C9 179°; C7-C8-C9-C10 85° | 5.51